Computed positions (Å) and forces (eV/Å, ±0.009), distorted molecules. Atoms in the order of the SMILES, hydrogens last

**C=C/C=C(/C(=O)B(O)O)c1ccc(Cl)cc1**

Energy above the relaxed shape: 0.48 eV

Positions:
C1 0.60 -3.25 -2.39
C2 0.40 -2.08 -1.76
C3 -0.27 -2.01 -0.48
C4 -0.44 -0.98 0.19
C5 -1.20 -1.02 1.55
O6 -1.92 -1.98 1.75
B7 -1.05 0.02 2.79
O8 -0.23 1.09 2.85
O9 -1.79 -0.28 3.88
C10 0.04 0.45 -0.15
C11 1.41 0.69 -0.33
C12 1.87 1.95 -0.69
C13 0.95 2.98 -0.89
Cl14 1.52 4.54 -1.34
C15 -0.41 2.76 -0.72
C16 -0.86 1.50 -0.35
H17 0.26 -4.18 -1.96
H18 1.08 -3.29 -3.36
H19 0.74 -1.16 -2.21
H20 -0.66 -2.93 -0.07
H21 0.24 1.26 2.02
H22 -2.29 -1.09 3.69
H23 2.11 -0.11 -0.17
H24 2.92 2.14 -0.82
H25 -1.10 3.57 -0.87
H26 -1.92 1.33 -0.22

Forces:
C1 0.00 0.16 0.03
C2 0.12 -0.37 -0.38
C3 0.90 -5.56 -3.47
C4 -1.18 8.12 4.96
C5 0.25 -1.00 -0.98
O6 -0.02 0.24 0.18
B7 0.08 0.17 -0.07
O8 -0.04 -0.06 0.03
O9 0.03 0.00 -0.07
C10 -0.06 -1.33 -0.31
C11 -0.06 0.00 0.07
C12 0.04 0.06 0.03
C13 -0.01 0.00 0.00
Cl14 0.00 0.00 -0.01
C15 0.04 0.02 0.05
C16 -0.05 -0.26 0.06
H17 -0.01 -0.01 0.00
H18 0.01 -0.01 0.01
H19 -0.01 0.01 0.00
H20 0.01 -0.14 -0.07
H21 0.01 -0.01 -0.03
H22 -0.03 -0.03 0.01
H23 0.01 0.00 -0.04
H24 0.00 0.00 0.00
H25 0.00 0.00 0.00
H26 -0.02 0.01 -0.02

**C(=N/CCc1ccccc1)/c1ccncc1**

Energy above the relaxed shape: 0.38 eV

Positions:
C1 1.62 -1.12 1.10
N2 2.20 0.00 0.92
C3 1.47 1.25 1.12
C4 1.49 2.08 -0.16
C5 0.63 1.48 -1.24
C6 1.12 0.47 -2.07
C7 0.30 -0.14 -3.00
C8 -1.04 0.23 -3.12
C9 -1.54 1.24 -2.30
C10 -0.71 1.86 -1.37
C11 0.20 -1.37 1.49
C12 -0.08 -1.93 2.74
C13 -1.41 -2.18 3.07
N14 -2.44 -1.94 2.26
C15 -2.15 -1.42 1.06
C16 -0.86 -1.13 0.63
H17 2.23 -2.01 0.96
H18 0.44 1.10 1.46
H19 2.01 1.79 1.90
H20 2.52 2.16 -0.50
H21 1.13 3.08 0.08
H22 2.03 0.21 -1.99
H23 0.70 -0.92 -3.64
H24 -1.68 -0.25 -3.84
H25 -2.57 1.55 -2.39
H26 -1.10 2.63 -0.72
H27 0.71 -2.15 3.44
H28 -1.65 -2.60 4.04
H29 -3.00 -1.24 0.41
H30 -0.70 -0.72 -0.36

Forces:
C1 0.03 0.01 -0.01
N2 -0.01 -0.02 -0.01
C3 -0.01 0.00 0.02
C4 0.00 0.01 -0.01
C5 -0.16 -0.01 -0.06
C6 -6.15 1.82 -0.53
C7 -0.13 0.07 0.03
C8 0.01 -0.01 -0.02
C9 0.02 -0.02 -0.01
C10 0.02 0.04 0.05
C11 -0.02 0.01 -0.03
C12 0.02 0.01 -0.01
C13 -0.05 -0.01 0.02
N14 0.02 -0.01 0.01
C15 -0.02 0.00 -0.01
C16 0.02 -0.01 0.02
H17 -0.01 0.01 0.00
H18 0.00 0.00 -0.01
H19 0.00 0.00 0.01
H20 0.01 0.01 0.01
H21 0.01 -0.01 0.00
H22 6.38 -1.87 0.57
H23 0.01 -0.01 -0.01
H24 -0.01 0.00 0.00
H25 -0.01 0.00 0.00
H26 -0.01 0.00 -0.01
H27 0.01 0.00 0.01
H28 0.01 0.01 -0.02
H29 0.01 0.00 0.01
H30 0.00 0.00 -0.01